Bond dissociation enthalpy by substituent, computed (gas phase, 298.15 K, ±2 kJ/mol)

substituent: molecule; product; bond dissociation enthalpy (kJ/mol)
ethyl: CCCNS(=O)(=O)c1cccc(N)c1; CCC[N]S(=O)(=O)c1cccc(N)c1 + [H]; 427.8
acetoxy: CC(=O)OCNS(=O)(=O)c1cccc(N)c1; CC(=O)OC[N]S(=O)(=O)c1cccc(N)c1 + [H]; 449.2
trifluoromethyl: Nc1cccc(S(=O)(=O)NCC(F)(F)F)c1; Nc1cccc(S(=O)(=O)[N]CC(F)(F)F)c1 + [H]; 426.0
ethynyl: C#CCNS(=O)(=O)c1cccc(N)c1; C#CC[N]S(=O)(=O)c1cccc(N)c1 + [H]; 429.4
mercapto: Nc1cccc(S(=O)(=O)NCS)c1; Nc1cccc(S(=O)(=O)[N]CS)c1 + [H]; 420.3
cyano: N#CCNS(=O)(=O)c1cccc(N)c1; N#CC[N]S(=O)(=O)c1cccc(N)c1 + [H]; 430.8
dimethylamino: CN(C)CNS(=O)(=O)c1cccc(N)c1; CN(C)C[N]S(=O)(=O)c1cccc(N)c1 + [H]; 429.3
hydroxy: Nc1cccc(S(=O)(=O)NCO)c1; Nc1cccc(S(=O)(=O)[N]CO)c1 + [H]; 440.1
hydroxymethyl: Nc1cccc(S(=O)(=O)NCCO)c1; Nc1cccc(S(=O)(=O)[N]CCO)c1 + [H]; 425.1
formyl: Nc1cccc(S(=O)(=O)NCC=O)c1; Nc1cccc(S(=O)(=O)[N]CC=O)c1 + [H]; 439.4
amino: NCNS(=O)(=O)c1cccc(N)c1; NC[N]S(=O)(=O)c1cccc(N)c1 + [H]; 426.3
methylthio: CSCNS(=O)(=O)c1cccc(N)c1; CSC[N]S(=O)(=O)c1cccc(N)c1 + [H]; 430.7
fluoro: Nc1cccc(S(=O)(=O)NCF)c1; Nc1cccc(S(=O)(=O)[N]CF)c1 + [H]; 439.3
bromo: Nc1cccc(S(=O)(=O)NCBr)c1; Nc1cccc(S(=O)(=O)[N]CBr)c1 + [H]; 441.0
methoxy: COCNS(=O)(=O)c1cccc(N)c1; COC[N]S(=O)(=O)c1cccc(N)c1 + [H]; 431.6
acetamido: CC(=O)NCNS(=O)(=O)c1cccc(N)c1; CC(=O)NC[N]S(=O)(=O)c1cccc(N)c1 + [H]; 450.2
acetyl: CC(=O)CNS(=O)(=O)c1cccc(N)c1; CC(=O)C[N]S(=O)(=O)c1cccc(N)c1 + [H]; 437.0
chloro: Nc1cccc(S(=O)(=O)NCCl)c1; Nc1cccc(S(=O)(=O)[N]CCl)c1 + [H]; 439.1
carboxy: Nc1cccc(S(=O)(=O)NCC(=O)O)c1; Nc1cccc(S(=O)(=O)[N]CC(=O)O)c1 + [H]; 438.4
isopropyl: CC(C)CNS(=O)(=O)c1cccc(N)c1; CC(C)C[N]S(=O)(=O)c1cccc(N)c1 + [H]; 421.3
H: CNS(=O)(=O)c1cccc(N)c1; C[N]S(=O)(=O)c1cccc(N)c1 + [H]; 422.6
methylsulfonyl: CS(=O)(=O)CNS(=O)(=O)c1cccc(N)c1; CS(=O)(=O)C[N]S(=O)(=O)c1cccc(N)c1 + [H]; 435.0
methyl: CCNS(=O)(=O)c1cccc(N)c1; CC[N]S(=O)(=O)c1cccc(N)c1 + [H]; 422.6
tert-butyl: CC(C)(C)CNS(=O)(=O)c1cccc(N)c1; CC(C)(C)C[N]S(=O)(=O)c1cccc(N)c1 + [H]; 420.3
methoxycarbonyl: COC(=O)CNS(=O)(=O)c1cccc(N)c1; COC(=O)C[N]S(=O)(=O)c1cccc(N)c1 + [H]; 444.4
cyclopropyl: Nc1cccc(S(=O)(=O)NCC2CC2)c1; Nc1cccc(S(=O)(=O)[N]CC2CC2)c1 + [H]; 426.7
vinyl: C=CCNS(=O)(=O)c1cccc(N)c1; C=CC[N]S(=O)(=O)c1cccc(N)c1 + [H]; 425.6
carbamoyl: NC(=O)CNS(=O)(=O)c1cccc(N)c1; NC(=O)C[N]S(=O)(=O)c1cccc(N)c1 + [H]; 426.0
phenyl: Nc1cccc(S(=O)(=O)NCc2ccccc2)c1; Nc1cccc(S(=O)(=O)[N]Cc2ccccc2)c1 + [H]; 429.3
nitro: Nc1cccc(S(=O)(=O)NC[N+](=O)[O-])c1; Nc1cccc(S(=O)(=O)[N]C[N+](=O)[O-])c1 + [H]; 449.6
aminomethyl: NCCNS(=O)(=O)c1cccc(N)c1; NCC[N]S(=O)(=O)c1cccc(N)c1 + [H]; 431.9

methylthio: CSC1CCN(N(C)C)C(=O)C1; CSC1C[CH]N(N(C)C)C(=O)C1 + [H]; 382.3
chloro: CN(C)N1CCC(Cl)CC1=O; CN(C)N1[CH]CC(Cl)CC1=O + [H]; 384.1
methoxycarbonyl: COC(=O)C1CCN(N(C)C)C(=O)C1; COC(=O)C1C[CH]N(N(C)C)C(=O)C1 + [H]; 383.0
formyl: CN(C)N1CCC(C=O)CC1=O; CN(C)N1[CH]CC(C=O)CC1=O + [H]; 382.3
benzyl: CN(C)N1CCC(Cc2ccccc2)CC1=O; CN(C)N1[CH]CC(Cc2ccccc2)CC1=O + [H]; 381.8
fluoro: CN(C)N1CCC(F)CC1=O; CN(C)N1[CH]CC(F)CC1=O + [H]; 384.7
methyl: CC1CCN(N(C)C)C(=O)C1; CC1C[CH]N(N(C)C)C(=O)C1 + [H]; 382.1
phenyl: CN(C)N1CCC(c2ccccc2)CC1=O; CN(C)N1[CH]CC(c2ccccc2)CC1=O + [H]; 381.5
trifluoromethyl: CN(C)N1CCC(C(F)(F)F)CC1=O; CN(C)N1[CH]CC(C(F)(F)F)CC1=O + [H]; 383.1
carbamoyl: CN(C)N1CCC(C(N)=O)CC1=O; CN(C)N1[CH]CC(C(N)=O)CC1=O + [H]; 383.1
vinyl: C=CC1CCN(N(C)C)C(=O)C1; C=CC1C[CH]N(N(C)C)C(=O)C1 + [H]; 382.7
hydroxymethyl: CN(C)N1CCC(CO)CC1=O; CN(C)N1[CH]CC(CO)CC1=O + [H]; 382.6
acetamido: CC(=O)NC1CCN(N(C)C)C(=O)C1; CC(=O)NC1C[CH]N(N(C)C)C(=O)C1 + [H]; 382.5
H: CN(C)N1CCCCC1=O; CN(C)N1[CH]CCCC1=O + [H]; 382.2
isopropyl: CC(C)C1CCN(N(C)C)C(=O)C1; CC(C)C1C[CH]N(N(C)C)C(=O)C1 + [H]; 381.9
ethyl: CCC1CCN(N(C)C)C(=O)C1; CCC1C[CH]N(N(C)C)C(=O)C1 + [H]; 381.9
acetoxy: CC(=O)OC1CCN(N(C)C)C(=O)C1; CC(=O)OC1C[CH]N(N(C)C)C(=O)C1 + [H]; 383.3
methoxy: COC1CCN(N(C)C)C(=O)C1; COC1C[CH]N(N(C)C)C(=O)C1 + [H]; 383.8
methylsulfonyl: CN(C)N1CCC(S(C)(=O)=O)CC1=O; CN(C)N1[CH]CC(S(C)(=O)=O)CC1=O + [H]; 383.5
aminomethyl: CN(C)N1CCC(CN)CC1=O; CN(C)N1[CH]CC(CN)CC1=O + [H]; 382.7
mercapto: CN(C)N1CCC(S)CC1=O; CN(C)N1[CH]CC(S)CC1=O + [H]; 381.6
cyano: CN(C)N1CCC(C#N)CC1=O; CN(C)N1[CH]CC(C#N)CC1=O + [H]; 382.2
amino: CN(C)N1CCC(N)CC1=O; CN(C)N1[CH]CC(N)CC1=O + [H]; 383.0
carboxy: CN(C)N1CCC(C(=O)O)CC1=O; CN(C)N1[CH]CC(C(=O)O)CC1=O + [H]; 381.5
cyclopropyl: CN(C)N1CCC(C2CC2)CC1=O; CN(C)N1[CH]CC(C2CC2)CC1=O + [H]; 382.0
tert-butyl: CN(C)N1CCC(C(C)(C)C)CC1=O; CN(C)N1[CH]CC(C(C)(C)C)CC1=O + [H]; 383.0
ethynyl: C#CC1CCN(N(C)C)C(=O)C1; C#CC1C[CH]N(N(C)C)C(=O)C1 + [H]; 382.0
bromo: CN(C)N1CCC(Br)CC1=O; CN(C)N1[CH]CC(Br)CC1=O + [H]; 383.8
acetyl: CC(=O)C1CCN(N(C)C)C(=O)C1; CC(=O)C1C[CH]N(N(C)C)C(=O)C1 + [H]; 381.0
hydroxy: CN(C)N1CCC(O)CC1=O; CN(C)N1[CH]CC(O)CC1=O + [H]; 385.0
nitro: CN(C)N1CCC([N+](=O)[O-])CC1=O; CN(C)N1[CH]CC([N+](=O)[O-])CC1=O + [H]; 383.2
dimethylamino: CN(C)C1CCN(N(C)C)C(=O)C1; CN(C)C1C[CH]N(N(C)C)C(=O)C1 + [H]; 382.3

isopropyl: C#CN1CCN(C(C)C)CC1; C#CN1[CH]CN(C(C)C)CC1 + [H]; 393.8
acetyl: C#CN1CCN(C(C)=O)CC1; C#CN1[CH]CN(C(C)=O)CC1 + [H]; 393.6
amino: C#CN1CCN(N)CC1; C#CN1[CH]CN(N)CC1 + [H]; 394.4
hydroxymethyl: C#CN1CCN(CO)CC1; C#CN1[CH]CN(CO)CC1 + [H]; 395.8
ethynyl: C#CN1CCN(C#C)CC1; C#CN1[CH]CN(C#C)CC1 + [H]; 398.0
H: C#CN1CCNCC1; C#CN1[CH]CNCC1 + [H]; 392.1
phenyl: C#CN1CCN(c2ccccc2)CC1; C#CN1[CH]CN(c2ccccc2)CC1 + [H]; 405.2
acetamido: C#CN1CCN(NC(C)=O)CC1; C#CN1[CH]CN(NC(C)=O)CC1 + [H]; 395.0
tert-butyl: C#CN1CCN(C(C)(C)C)CC1; C#CN1[CH]CN(C(C)(C)C)CC1 + [H]; 395.7
methylsulfonyl: C#CN1CCN(S(C)(=O)=O)CC1; C#CN1[CH]CN(S(C)(=O)=O)CC1 + [H]; 398.0
chloro: C#CN1CCN(Cl)CC1; C#CN1[CH]CN(Cl)CC1 + [H]; 395.3
vinyl: C#CN1CCN(C=C)CC1; C#CN1[CH]CN(C=C)CC1 + [H]; 396.7
dimethylamino: C#CN1CCN(N(C)C)CC1; C#CN1[CH]CN(N(C)C)CC1 + [H]; 396.9
carboxy: C#CN1CCN(C(=O)O)CC1; C#CN1[CH]CN(C(=O)O)CC1 + [H]; 403.0
cyano: C#CN1CCN(C#N)CC1; C#CN1[CH]CN(C#N)CC1 + [H]; 396.7
aminomethyl: C#CN1CCN(CN)CC1; C#CN1[CH]CN(CN)CC1 + [H]; 394.0
methoxy: C#CN1CCN(OC)CC1; C#CN1[CH]CN(OC)CC1 + [H]; 395.3
carbamoyl: C#CN1CCN(C(N)=O)CC1; C#CN1[CH]CN(C(N)=O)CC1 + [H]; 397.0
hydroxy: C#CN1CCN(O)CC1; C#CN1[CH]CN(O)CC1 + [H]; 395.0
methylthio: C#CN1CCN(SC)CC1; C#CN1[CH]CN(SC)CC1 + [H]; 396.8
mercapto: C#CN1CCN(S)CC1; C#CN1[CH]CN(S)CC1 + [H]; 395.5
benzyl: C#CN1CCN(Cc2ccccc2)CC1; C#CN1[CH]CN(Cc2ccccc2)CC1 + [H]; 395.1
ethyl: C#CN1CCN(CC)CC1; C#CN1[CH]CN(CC)CC1 + [H]; 392.8
formyl: C#CN1CCN(C=O)CC1; C#CN1[CH]CN(C=O)CC1 + [H]; 395.4
acetoxy: C#CN1CCN(OC(C)=O)CC1; C#CN1[CH]CN(OC(C)=O)CC1 + [H]; 395.6
methyl: C#CN1CCN(C)CC1; C#CN1[CH]CN(C)CC1 + [H]; 395.7
methoxycarbonyl: C#CN1CCN(C(=O)OC)CC1; C#CN1[CH]CN(C(=O)OC)CC1 + [H]; 397.5
trifluoromethyl: C#CN1CCN(C(F)(F)F)CC1; C#CN1[CH]CN(C(F)(F)F)CC1 + [H]; 397.0
cyclopropyl: C#CN1CCN(C2CC2)CC1; C#CN1[CH]CN(C2CC2)CC1 + [H]; 395.7
fluoro: C#CN1CCN(F)CC1; C#CN1[CH]CN(F)CC1 + [H]; 395.5
nitro: C#CN1CCN([N+](=O)[O-])CC1; C#CN1[CH]CN([N+](=O)[O-])CC1 + [H]; 396.1
bromo: C#CN1CCN(Br)CC1; C#CN1[CH]CN(Br)CC1 + [H]; 395.1